Isomers, computed (isolated molecules, 298.15 K, from a machine-learned potential, ±0.9 kJ/mol)

C7H14O2:

{"isomer": "CC(C)C/C=C/COO", "delta_h_relative_to_the_lowest_isomer_listed_kj_per_mol": 0}
{"isomer": "CC(C)C/C=C\\COO", "delta_h_relative_to_the_lowest_isomer_listed_kj_per_mol": 5}

C10H24N3PS:

{"isomer": "CN[C@H]1CCC[C@H]([P@](C)CNN)CSC1", "delta_h_relative_to_the_lowest_isomer_listed_kj_per_mol": 0}
{"isomer": "CN[C@H]1CCC[C@@H]([P@@](C)CNN)CSC1", "delta_h_relative_to_the_lowest_isomer_listed_kj_per_mol": 2}
{"isomer": "CN[C@H]1CCC[C@H]([P@@](C)CNN)CSC1", "delta_h_relative_to_the_lowest_isomer_listed_kj_per_mol": 3}
{"isomer": "CN[C@H]1CCC[C@@H]([P@](C)CNN)CSC1", "delta_h_relative_to_the_lowest_isomer_listed_kj_per_mol": 4}

C8H16OSSi:

{"isomer": "C=C[C@H](O/C=C\\S)[Si](C)(C)C", "delta_h_relative_to_the_lowest_isomer_listed_kj_per_mol": 0}
{"isomer": "C=C[C@H](O/C=C/S)[Si](C)(C)C", "delta_h_relative_to_the_lowest_isomer_listed_kj_per_mol": 7}